Conformers, computed (gas phase, atoms numbered as in the SMILES, hydrogens last, ±0.4 kJ/mol)

CC[C@@H]1CC[C@@H](OC)[C@H](CN)[C@@H]1OC

conformer: shape, energy above the lowest (kJ/mol)
1: C1-C2-C3-C4 -63°; C5-C6-O7-C8 -76°; C6-C9-C10-N11 87°; C9-C10-N11-H32 -178°; C9-C12-O13-C14 125°; C2 on C3 equatorial; O7 on C6 equatorial; C10 on C9 equatorial; O13 on C12 axial; hydrogen bond N11-H···O7 2.22 Å, 0.0
2: C1-C2-C3-C4 -63°; C5-C6-O7-C8 -76°; C6-C9-C10-N11 81°; C9-C10-N11-H32 -50°; C9-C12-O13-C14 124°; C2 on C3 equatorial; O7 on C6 equatorial; C10 on C9 equatorial; O13 on C12 axial; hydrogen bond N11-H···O7 2.21 Å, 0.6
3: C1-C2-C3-C4 -169°; C5-C6-O7-C8 66°; C6-C9-C10-N11 176°; C9-C10-N11-H32 -68°; C9-C12-O13-C14 119°; C2 on C3 equatorial; O7 on C6 equatorial; C10 on C9 equatorial; O13 on C12 axial, 3.4
4: C1-C2-C3-C4 -64°; C5-C6-O7-C8 61°; C6-C9-C10-N11 178°; C9-C10-N11-H32 176°; C9-C12-O13-C14 118°; C2 on C3 equatorial; O7 on C6 equatorial; C10 on C9 equatorial; O13 on C12 axial, 4.5
5: C1-C2-C3-C4 -78°; C5-C6-O7-C8 -73°; C6-C9-C10-N11 70°; C9-C10-N11-H32 67°; C9-C12-O13-C14 67°; C2 on C3 axial; O7 on C6 axial; C10 on C9 axial; O13 on C12 equatorial, 10.9

CC[C@@H]1CC[C@@H](OC)[C@H](CN)[C@H]1OC

1: C1-C2-C3-C4 57°; C5-C6-O7-C8 -73°; C6-C9-C10-N11 -58°; C9-C10-N11-H32 79°; C9-C12-O13-C14 -119°; C2 on C3 equatorial; O7 on C6 equatorial; C10 on C9 equatorial; O13 on C12 equatorial, 0.0
2: C1-C2-C3-C4 -62°; C5-C6-O7-C8 -76°; C6-C9-C10-N11 81°; C9-C10-N11-H32 70°; C9-C12-O13-C14 -122°; C2 on C3 equatorial; O7 on C6 equatorial; C10 on C9 equatorial; O13 on C12 equatorial; hydrogen bond N11-H···O7 2.19 Å, 3.0
3: C1-C2-C3-C4 68°; C5-C6-O7-C8 -73°; C6-C9-C10-N11 90°; C9-C10-N11-H32 179°; C9-C12-O13-C14 57°; C2 on C3 equatorial; O7 on C6 equatorial; C10 on C9 equatorial; O13 on C12 equatorial; hydrogen bond N11-H···O7 2.27 Å, 3.3
4: C1-C2-C3-C4 57°; C5-C6-O7-C8 60°; C6-C9-C10-N11 -55°; C9-C10-N11-H32 77°; C9-C12-O13-C14 -120°; C2 on C3 equatorial; O7 on C6 equatorial; C10 on C9 equatorial; O13 on C12 equatorial, 4.5
5: C1-C2-C3-C4 -62°; C5-C6-O7-C8 56°; C6-C9-C10-N11 74°; C9-C10-N11-H32 -73°; C9-C12-O13-C14 -120°; C2 on C3 equatorial; O7 on C6 equatorial; C10 on C9 equatorial; O13 on C12 equatorial; hydrogen bond N11-H···O7 2.23 Å, 7.9

ClC/N=C/[C@@H]1CO1

1: Cl1-C2-N3-C4 -116°; N3-C4-C5-C6 -148°, 0.0
2: Cl1-C2-N3-C4 118°; N3-C4-C5-C6 -145°, 0.9